Conformers, calculated (gas phase, atoms numbered as in the SMILES, hydrogens last, from a machine-learned potential, ±0.004 eV)

C#C[C@H]1C=CCC[C@@H]1CC(C)=O:

| conformer | shape | energy above the lowest (eV) |
| --- | --- | --- |
| 1 | C7-C8-C9-C10 71°; C8-C9-C10-C11 -172° | 0.000 |
| 2 | C7-C8-C9-C10 71°; C8-C9-C10-C11 85° | 0.037 |
| 3 | C7-C8-C9-C10 -64°; C8-C9-C10-C11 -178° | 0.039 |
| 4 | C7-C8-C9-C10 -67°; C8-C9-C10-C11 -111° | 0.065 |
| 5 | C7-C8-C9-C10 66°; C8-C9-C10-C11 -169° | 0.069 |

C#C[C@H]1C=CCC[C@@H]1CO:

| conformer | shape | energy above the lowest (eV) |
| --- | --- | --- |
| 1 | C7-C8-C9-O10 -59°; C8-C9-O10-H22 -172° | 0.000 |
| 2 | C7-C8-C9-O10 65°; C8-C9-O10-H22 -70° | 0.036 |
| 3 | C7-C8-C9-O10 -169°; C8-C9-O10-H22 -35° | 0.068 |
| 4 | C7-C8-C9-O10 175°; C8-C9-O10-H22 176° | 0.153 |

C#C[C@H]1C=CCC[C@H]1Oc1ccccc1:

| conformer | shape | energy above the lowest (eV) |
| --- | --- | --- |
| 1 | C7-C8-O9-C10 -167°; C8-O9-C10-C11 11° | 0.000 |
| 2 | C7-C8-O9-C10 -79°; C8-O9-C10-C11 -180° | 0.009 |
| 3 | C7-C8-O9-C10 -78°; C8-O9-C10-C11 177° | 0.025 |
| 4 | C7-C8-O9-C10 -127°; C8-O9-C10-C11 -28° | 0.068 |

C#C[C@H]1C=CCC[C@H]1S:

| conformer | shape | energy above the lowest (eV) |
| --- | --- | --- |
| 1 | C7-C8-S9-H19 66° | 0.000 |
| 2 | C7-C8-S9-H19 179° | 0.054 |
| 3 | C7-C8-S9-H19 -76° | 0.064 |
| 4 | C7-C8-S9-H19 -50° | 0.109 |

C#C[C@H]1C=CCC[C@H]1S(C)(=O)=O:

| conformer | shape | energy above the lowest (eV) |
| --- | --- | --- |
| 1 | C7-C8-S9-C10 50° | 0.000 |
| 2 | C7-C8-S9-C10 166° | 0.075 |
| 3 | C7-C8-S9-C10 -152° | 0.118 |
| 4 | C7-C8-S9-C10 92° | 0.141 |

C#C[C@H]1C=CCC[C@@H]1S(C)(=O)=O:

| conformer | shape | energy above the lowest (eV) |
| --- | --- | --- |
| 1 | C7-C8-S9-C10 171° | 0.000 |
| 2 | C7-C8-S9-C10 159° | 0.076 |
| 3 | C7-C8-S9-C10 -81° | 0.090 |
| 4 | C7-C8-S9-C10 61° | 0.101 |
| 5 | C7-C8-S9-C10 65° | 0.126 |